Bond dissociation enthalpies of C=C(C)CC(CN)P(C)C (calculated, isolated molecules, 298.15 K, from a machine-learned potential, ±0.5 kcal/mol):

bond: radicals formed | bond dissociation enthalpy (kcal/mol)
- C-C: [CH2]C(=C)C + CP(C)[CH]CN | 70.1
- C-P: C=C(C)C[CH]CN + C[P]C | 70.2
- C-P: C=C(C)CC(CN)[P]C + [CH3] | 73.9
- C-C: C=C(C)C[CH]P(C)C + [CH2]N | 75.9
- C-N: [CH2]C(CC(=C)C)P(C)C + [NH2] | 83.5
- C-H: C=C(C)[CH]C(CN)P(C)C + [H] | 84.2
- C-H: [CH2]C(=C)CC(CN)P(C)C + [H] | 88.7
- C-H: C=C(C)CC([CH]N)P(C)C + [H] | 91.0
- C-H: C=C(C)C[C](CN)P(C)C + [H] | 92.6
- C-C: C=[C]C + [CH2]C(CN)P(C)C | 96.1
- C-H: [CH2]P(C)C(CN)CC(=C)C + [H] | 96.3
- N-H: C=C(C)CC(C[NH])P(C)C + [H] | 99.1
- C-C: C=[C]CC(CN)P(C)C + [CH3] | 99.5
- C-H: [CH]=C(C)CC(CN)P(C)C + [H] | 111.8